**Calculated conformers (isolated molecules, atoms numbered as in the SMILES, hydrogens last, from a machine-learned potential, ±0.004 eV)**

O=C(O)N(CF)OC(F)(F)F

conformer: shape, energy above the lowest (eV)
1: O1-C2-O3-H12 0°; O1-C2-N4-C5 -30°; C2-N4-C5-F6 -70°; C2-N4-O7-C8 -114°; N4-O7-C8-F9 -62°, 0.000
2: O1-C2-O3-H12 0°; O1-C2-N4-C5 149°; C2-N4-C5-F6 -63°; C2-N4-O7-C8 -110°; N4-O7-C8-F9 179°, 0.023
3: O1-C2-O3-H12 1°; O1-C2-N4-C5 23°; C2-N4-C5-F6 -123°; C2-N4-O7-C8 109°; N4-O7-C8-F9 -57°, 0.082
4: O1-C2-O3-H12 174°; O1-C2-N4-C5 -39°; C2-N4-C5-F6 -67°; C2-N4-O7-C8 -119°; N4-O7-C8-F9 -60°; hydrogen bond O3-H···O7 1.99 Å, 0.084

C1C[C@H]2CN[C@H]3SCN[C@H]3[C@@H]2N1

1: differs in other angles, 0.000
2: C2 on C3 equatorial; S7 on C6 axial; N9 on C10 equatorial; N12 on C11 equatorial, 0.039
3: differs in other angles, 0.065
4: differs in other angles, 0.225

C1C[C@H]2CN[C@H]3SCN[C@@H]3[C@H]2N1

1: C2 on C3 axial; S7 on C6 equatorial; N9 on C10 equatorial; N12 on C11 equatorial, 0.000
2: C2 on C3 axial; S7 on C6 equatorial; N9 on C10 equatorial; N12 on C11 equatorial, 0.097
3: differs in other angles, 0.109
4: differs in other angles, 0.186
5: differs in other angles, 0.237